Computed vibrations (gas phase, harmonic):

COB(O)c1cc(C)c(S(=O)(=O)Nc2ccc(C(C)=O)nc2)nn1, C13H15BN4O5S

Vibrational wavenumbers, cm⁻¹: 7, 17, 31, 40, 48, 66, 71, 85, 90, 108, 125, 132, 158, 178, 190, 197, 202, 232, 250, 261, 283, 297, 315, 356, 360, 396, 404, 410, 417, 429, 490, 500, 507, 530, 556, 582, 593, 610, 616, 644, 673, 686, 703, 731, 737, 764, 792, 845, 875, 911, 918, 928, 936, 970, 1000, 1008, 1023, 1039, 1046, 1065, 1092, 1104, 1115, 1141, 1162, 1171, 1191, 1211, 1216, 1224, 1244, 1297, 1317, 1322, 1333, 1363, 1385, 1401, 1419, 1431, 1442, 1450, 1466, 1475, 1480, 1486, 1494, 1508, 1511, 1522, 1532, 1561, 1619, 1627, 1634, 1754, 3054, 3055, 3057, 3127, 3129, 3133, 3142, 3151, 3159, 3170, 3191, 3217, 3228, 3605, 3772
Zero-point energy: 7.893 eV
Entropy at 298.15 K (vibrations below 60 cm^-1 counted as 60): 686.0 J/(mol K)
Rotational constants (GHz): 0.256, 0.139, 0.104

COB(O)c1cc(N)cc(Br)c1OC, C8H11BBrNO3

Vibrational wavenumbers, cm⁻¹: 46, 72, 83, 105, 116, 130, 155, 164, 181, 197, 233, 249, 275, 279, 315, 346, 399, 424, 479, 499, 584, 597, 636, 651, 682, 752, 777, 792, 794, 873, 911, 935, 1008, 1041, 1109, 1120, 1135, 1184, 1191, 1209, 1220, 1234, 1252, 1303, 1310, 1367, 1412, 1462, 1477, 1497, 1500, 1509, 1510, 1511, 1526, 1612, 1646, 1668, 3031, 3047, 3111, 3122, 3148, 3154, 3179, 3191, 3565, 3668, 3725
Zero-point energy: 5.250 eV
Entropy at 298.15 K (vibrations below 60 cm^-1 counted as 60): 516.9 J/(mol K)
Rotational constants (GHz): 0.779, 0.326, 0.236

COB(O)c1ccc(C(=O)CC=O)c(CO)c1N, C11H14BNO5

Vibrational wavenumbers, cm⁻¹: 17, 37, 50, 62, 69, 84, 92, 117, 131, 144, 173, 201, 239, 245, 263, 297, 317, 330, 374, 399, 460, 476, 493, 500, 507, 523, 539, 569, 606, 611, 630, 650, 679, 714, 755, 809, 818, 830, 871, 908, 966, 983, 985, 1029, 1053, 1068, 1091, 1129, 1150, 1181, 1184, 1194, 1213, 1225, 1230, 1277, 1282, 1333, 1347, 1366, 1381, 1393, 1408, 1430, 1450, 1462, 1502, 1518, 1521, 1523, 1531, 1605, 1644, 1682, 1713, 1779, 2988, 3017, 3040, 3069, 3083, 3114, 3147, 3147, 3189, 3205, 3570, 3681, 3795, 3874
Zero-point energy: 6.840 eV
Entropy at 298.15 K (vibrations below 60 cm^-1 counted as 60): 585.7 J/(mol K)
Rotational constants (GHz): 0.752, 0.209, 0.172